## Conformers, computed (isolated molecules, atoms numbered as in the SMILES, hydrogens last, ±0.1 kcal/mol)

### Clc1ccc(C/N=C\c2ccco2)cc1

conformer: shape, relative energy (kcal/mol)
1: C4-C5-C6-N7 19°; C5-C6-N7-C8 176°; N7-C8-C9-C10 3°, 0.00
2: C4-C5-C6-N7 8°; C5-C6-N7-C8 88°; N7-C8-C9-C10 -18°, 0.41
3: C4-C5-C6-N7 -17°; C5-C6-N7-C8 -89°; N7-C8-C9-C10 19°, 0.45

### NC(=O)CCCCC(F)(F)F

1: H12-N1-C2-O3 -175°; N1-C2-C4-C5 157°; C2-C4-C5-C6 -69°; C4-C5-C6-C7 177°; C5-C6-C7-C8 178°, 0.00
2: H12-N1-C2-O3 -8°; N1-C2-C4-C5 150°; C2-C4-C5-C6 -81°; C4-C5-C6-C7 61°; C5-C6-C7-C8 176°, 0.50
3: H12-N1-C2-O3 -9°; N1-C2-C4-C5 160°; C2-C4-C5-C6 -68°; C4-C5-C6-C7 171°; C5-C6-C7-C8 68°, 0.64
4: H12-N1-C2-O3 -173°; N1-C2-C4-C5 147°; C2-C4-C5-C6 -63°; C4-C5-C6-C7 -64°; C5-C6-C7-C8 -175°, 0.89
5: H12-N1-C2-O3 11°; N1-C2-C4-C5 -153°; C2-C4-C5-C6 61°; C4-C5-C6-C7 55°; C5-C6-C7-C8 61°, 0.93

### Cc1nnc(C#N)c(CCSCS)n1

1: C5-C8-C9-C10 -104°; C8-C9-C10-S11 62°; C9-C10-S11-C12 73°; C10-S11-C12-S13 58°; S11-C12-S13-H24 57°, 0.00
2: C5-C8-C9-C10 -72°; C8-C9-C10-S11 -48°; C9-C10-S11-C12 -57°; C10-S11-C12-S13 -56°; S11-C12-S13-H24 -56°, 0.82
3: C5-C8-C9-C10 107°; C8-C9-C10-S11 -62°; C9-C10-S11-C12 -72°; C10-S11-C12-S13 -65°; S11-C12-S13-H24 160°, 1.27
4: C5-C8-C9-C10 99°; C8-C9-C10-S11 -62°; C9-C10-S11-C12 -76°; C10-S11-C12-S13 174°; S11-C12-S13-H24 -79°, 1.42
5: C5-C8-C9-C10 -103°; C8-C9-C10-S11 61°; C9-C10-S11-C12 75°; C10-S11-C12-S13 176°; S11-C12-S13-H24 -64°, 1.93